## Tautomeric equilibria, calculated (isolated molecules, 298.15 K, from a machine-learned potential, ±2 kJ/mol)

| tautomer A | tautomer B | ΔH (A to B) (kJ/mol) | ΔG (A to B) (kJ/mol) | B at equilibrium (%) |
| --- | --- | --- | --- | --- |
| CC(C)C=CC=C=O | CC(C)C=CC#CO | 128.2 | 124.2 | <1 |
| CC(C)CNC(=O)CF | CC(C)CN=C(O)CF | 66.6 | 66.5 | <1 |
| CC(C)CNC(=O)CF | CC(C)CNC(O)=CF | 119.1 | 120.3 | <1 |
| CC(=O)NCC(O)C(O)C(N)=O | CC(=O)NCC(O)C(=O)C(N)O | 86.4 | 83.7 | <1 |
| CC(=O)NCC(O)C(O)C(N)=O | C=C(O)NCC(O)C(O)=C(N)O | 233.8 | 233.2 | <1 |
| CC(=O)NCC(O)C(O)C(N)=O | CC(=O)NCC(O)C(O)C(=N)O | 69.5 | 70.2 | <1 |
| NC1CCC(=O)C(C=O)C1 | NC1CCC(O)=C(C=O)C1 | -16.4 | -12.7 | >99 |
| NC1CCC(=O)C(C=O)C1 | NC1CCC(=O)C(=CO)C1 | -13.0 | -9.6 | 98 |
| NC1CCC(=O)C(C=O)C1 | NC1CC=C(O)C(C=O)C1 | 37.8 | 38.0 | <1 |
| NC1CCC(=O)C(C=O)C1 | NC1CC=C(O)C(=CO)C1 | 45.4 | 47.7 | <1 |
| N#Cc1cc(-c2ccccc2)n[nH]1 | N#Cc1cc(-c2ccccc2)[nH]n1 | -2.2 | -2.3 | 72 |
| CCC(C)(C)CC(=O)OC | CCC(C)(C)C=C(O)OC | 110.9 | 110.4 | <1 |
| C=CCNC(=O)c1cccc(C(C)C)c1 | C=CCN=C(O)c1cccc(C(C)C)c1 | 55.4 | 58.3 | <1 |
| COC(=O)CN(C)C(=O)CCN | COC(O)=CN(C)C(O)=CCN | 186.2 | 186.9 | <1 |
| COC(=O)CN(C)C(=O)CCN | COC(O)=CN(C)C(=O)CCN | 96.9 | 96.8 | <1 |
| COC(=O)CN(C)C(=O)CCN | COC(=O)CN(C)C(O)=CCN | 81.6 | 84.3 | <1 |